Computed heats of reaction (gas phase, 298.15 K, ±0.8 kcal/mol)

| reaction | type | heat of reaction (kcal/mol) |
| --- | --- | --- |
| CS(=O)(=O)c1cnc([N+](=O)[O-])cc1[N+](=O)[O-] + O (water) ⇌ CS(=O)(=O)c1ccc([N+](=O)[O-])nc1 + O[N+](=O)[O-] (nitric acid) | reverse of the nitration of the aromatic ring with nitric acid | 19.0 |
| CS(=O)(=O)c1cnc([N+](=O)[O-])c([N+](=O)[O-])c1 + O (water) ⇌ CS(=O)(=O)c1ccc([N+](=O)[O-])nc1 + O[N+](=O)[O-] (nitric acid) | reverse of the nitration of the aromatic ring with nitric acid | 17.3 |
| CS(=O)(=O)c1cnc([N+](=O)[O-])cc1Cl + Cl (hydrogen chloride) ⇌ CS(=O)(=O)c1ccc([N+](=O)[O-])nc1 + ClCl (chlorine) | reverse of the chlorination of the aromatic ring | 24.7 |
| CS(=O)(=O)c1ccc(N)nc1 + 2 O (water) ⇌ CS(=O)(=O)c1ccc([N+](=O)[O-])nc1 + 3 [H][H] (hydrogen) | reverse of the reduction of the nitro group with hydrogen | 122.1 |
| O=[N+]([O-])c1ccc(S(=O)(=O)CCl)cn1 + Cl (hydrogen chloride) ⇌ CS(=O)(=O)c1ccc([N+](=O)[O-])nc1 + ClCl (chlorine) | reverse of the chlorination of a saturated carbon | 22.7 |
| CS(=O)(=O)c1cnc([N+](=O)[O-])c(Cl)c1 + Cl (hydrogen chloride) ⇌ CS(=O)(=O)c1ccc([N+](=O)[O-])nc1 + ClCl (chlorine) | reverse of the chlorination of the aromatic ring | 22.7 |
| CN=C(Cc1ccc(C(F)(F)F)cc1Cl)S(C)(=O)=O + Cl (hydrogen chloride) ⇌ CN=C(Cc1ccc(C(F)(F)F)cc1)S(C)(=O)=O + ClCl (chlorine) | reverse of the chlorination of the aromatic ring | 28.8 |
| CN=C(Cc1ccc(C)cc1)S(C)(=O)=O + FC(F)F (fluoroform) ⇌ CN=C(Cc1ccc(C(F)(F)F)cc1)S(C)(=O)=O + C (methane) | reverse of the exchange of groups with methane | -5.2 |
| CCc1ccc(C(F)(F)F)cc1 + CN=CS(C)(=O)=O ⇌ CN=C(Cc1ccc(C(F)(F)F)cc1)S(C)(=O)=O + C (methane) | reverse of the exchange of groups with methane | -7.7 |
| CN=C(Cc1ccc(C(F)(F)F)cc1[N+](=O)[O-])S(C)(=O)=O + O (water) ⇌ CN=C(Cc1ccc(C(F)(F)F)cc1)S(C)(=O)=O + O[N+](=O)[O-] (nitric acid) | reverse of the nitration of the aromatic ring with nitric acid | 25.5 |
| CN=C(C(Cl)c1ccc(C(F)(F)F)cc1)S(C)(=O)=O + Cl (hydrogen chloride) ⇌ CN=C(Cc1ccc(C(F)(F)F)cc1)S(C)(=O)=O + ClCl (chlorine) | reverse of the chlorination of a saturated carbon | 23.9 |
| CN=C(Cc1ccc(C(F)(F)F)c(Cl)c1)S(C)(=O)=O + Cl (hydrogen chloride) ⇌ CN=C(Cc1ccc(C(F)(F)F)cc1)S(C)(=O)=O + ClCl (chlorine) | reverse of the chlorination of the aromatic ring | 26.1 |
| CN=C(Cc1ccc(C(F)(F)F)c([N+](=O)[O-])c1)S(C)(=O)=O + O (water) ⇌ CN=C(Cc1ccc(C(F)(F)F)cc1)S(C)(=O)=O + O[N+](=O)[O-] (nitric acid) | reverse of the nitration of the aromatic ring with nitric acid | 21.8 |
| CNC(Cc1ccc(C(F)(F)F)cc1)S(C)(=O)=O ⇌ CN=C(Cc1ccc(C(F)(F)F)cc1)S(C)(=O)=O + [H][H] (hydrogen) | reverse of the hydrogenation of the C=N bond | 24.2 |
| O=C1C=CCC(c2ccncc2[N+](=O)[O-])C1 + O (water) ⇌ O=C1C=CCC(c2ccncc2)C1 + O[N+](=O)[O-] (nitric acid) | reverse of the nitration of the aromatic ring with nitric acid | 25.7 |
| O=C1CC(Cl)CC(c2ccncc2)C1 ⇌ O=C1C=CCC(c2ccncc2)C1 + Cl (hydrogen chloride) | reverse of the addition of hydrogen chloride to the C=C bond | 11.8 |
| O=C1C=CCC(c2ccnc([N+](=O)[O-])c2)C1 + O (water) ⇌ O=C1C=CCC(c2ccncc2)C1 + O[N+](=O)[O-] (nitric acid) | reverse of the nitration of the aromatic ring with nitric acid | 28.6 |
| N#CC1(O)C=CCC(c2ccncc2)C1 ⇌ O=C1C=CCC(c2ccncc2)C1 + C#N (hydrogen cyanide) | reverse of the addition of hydrogen cyanide to the carbonyl group | 7.3 |
| COC1(O)C=CCC(c2ccncc2)C1 ⇌ O=C1C=CCC(c2ccncc2)C1 + CO (methanol) | reverse of the addition of methanol to the carbonyl group | 6.4 |
| ON=C1C=CCC(c2ccncc2)C1 + O (water) ⇌ O=C1C=CCC(c2ccncc2)C1 + NO (hydroxylamine) | reverse of the oxime formation | 12.4 |
| O=C1C=CCC(Cl)(c2ccncc2)C1 + Cl (hydrogen chloride) ⇌ O=C1C=CCC(c2ccncc2)C1 + ClCl (chlorine) | reverse of the chlorination of a saturated carbon | 29.2 |
| O=C1CC(c2ccncc2)CC(Br)C1Br ⇌ O=C1C=CCC(c2ccncc2)C1 + BrBr (bromine) | reverse of the addition of bromine to the C=C bond | 22.8 |
| CC(=O)OCNC(=O)C(Cl)C(N)=O + Cl (hydrogen chloride) ⇌ CC(=O)OCNC(=O)CC(N)=O + ClCl (chlorine) | reverse of the chlorination of a saturated carbon | 22.1 |
| CCC(=O)NCOC(C)=O + NC=O (formamide) ⇌ CC(=O)OCNC(=O)CC(N)=O + C (methane) | reverse of the exchange of groups with methane | -9.8 |
| CC(=O)OCN + NC(=O)CC(=O)O ⇌ CC(=O)OCNC(=O)CC(N)=O + O (water) | reverse of the hydrolysis of the C(=O)-N bond | -6.3 |
| CC(=O)O (acetic acid) + NC(=O)CC(=O)NCO ⇌ CC(=O)OCNC(=O)CC(N)=O + O (water) | reverse of the hydrolysis of the C(=O)-O bond | -2.5 |
| NC(=O)CC(=O)NCOC(=O)CCl + Cl (hydrogen chloride) ⇌ CC(=O)OCNC(=O)CC(N)=O + ClCl (chlorine) | reverse of the chlorination of a saturated carbon | 22.4 |
| CC(=O)OCNC(=O)CC(=O)O + N (ammonia) ⇌ CC(=O)OCNC(=O)CC(N)=O + O (water) | reverse of the hydrolysis of the C(=O)-N bond | -3.0 |
| C#CN1CCN(c2ccccc2)CC1Cl + Cl (hydrogen chloride) ⇌ C#CN1CCN(c2ccccc2)CC1 + ClCl (chlorine) | reverse of the chlorination of a saturated carbon | 28.5 |
| C#CN1CCN(c2ccccc2)C(Cl)C1 + Cl (hydrogen chloride) ⇌ C#CN1CCN(c2ccccc2)CC1 + ClCl (chlorine) | reverse of the chlorination of a saturated carbon | 32.8 |
| C=CN1CCN(c2ccccc2)CC1 ⇌ C#CN1CCN(c2ccccc2)CC1 + [H][H] (hydrogen) | reverse of the hydrogenation of the C#C bond to C=C | 42.9 |
| C#CN1CCN(c2cccc([N+](=O)[O-])c2)CC1 + O (water) ⇌ C#CN1CCN(c2ccccc2)CC1 + O[N+](=O)[O-] (nitric acid) | reverse of the nitration of the aromatic ring with nitric acid | 31.2 |
| C#CN1CCN(c2cccc(Cl)c2)CC1 + Cl (hydrogen chloride) ⇌ C#CN1CCN(c2ccccc2)CC1 + ClCl (chlorine) | reverse of the chlorination of the aromatic ring | 30.4 |
| C#CN1CCN(c2ccccc2[N+](=O)[O-])CC1 + O (water) ⇌ C#CN1CCN(c2ccccc2)CC1 + O[N+](=O)[O-] (nitric acid) | reverse of the nitration of the aromatic ring with nitric acid | 26.4 |
| C#CN1CCN(c2ccccc2Cl)CC1 + Cl (hydrogen chloride) ⇌ C#CN1CCN(c2ccccc2)CC1 + ClCl (chlorine) | reverse of the chlorination of the aromatic ring | 29.2 |
| CC(C)C=CCC(C)O ⇌ CC(=O)CC=CC(C)C + [H][H] (hydrogen) | reverse of the hydrogenation of the C=O bond | 15.6 |
| CC(=O)CC(Br)C(Br)C(C)C ⇌ CC(=O)CC=CC(C)C + BrBr (bromine) | reverse of the addition of bromine to the C=C bond | 30.1 |
| COC(C)(O)CC=CC(C)C ⇌ CC(=O)CC=CC(C)C + CO (methanol) | reverse of the addition of methanol to the carbonyl group | 9.1 |
| CC(=O)CC(O)CC(C)C ⇌ CC(=O)CC=CC(C)C + O (water) | reverse of the addition of water to the C=C bond | 13.1 |
| CC(=O)CCCC(C)C ⇌ CC(=O)CC=CC(C)C + [H][H] (hydrogen) | reverse of the hydrogenation of the C=C bond | 28.5 |
| CC(=O)CCC(Br)C(C)C ⇌ CC(=O)CC=CC(C)C + Br (hydrogen bromide) | reverse of the addition of hydrogen bromide to the C=C bond | 19.3 |
| CC(=O)CC(Cl)CC(C)C ⇌ CC(=O)CC=CC(C)C + Cl (hydrogen chloride) | reverse of the addition of hydrogen chloride to the C=C bond | 16.1 |
| CC(=O)CCC(O)C(C)C ⇌ CC(=O)CC=CC(C)C + O (water) | reverse of the addition of water to the C=C bond | 11.9 |